# Computed effects of one substituent (gas phase)

## Length of the C:O bond

substituent	molecule	length of the C:O bond (Å)
dimethylamino	CN(C)c1cc(C=O)on1	1.342
amino	Nc1cc(C=O)on1	1.343
mercapto	O=Cc1cc(S)no1	1.345
cyclopropyl	O=Cc1cc(C2CC2)no1	1.345
isopropyl	CC(C)c1cc(C=O)on1	1.346
acetoxy	CC(=O)Oc1cc(C=O)on1	1.346
methyl	Cc1cc(C=O)on1	1.346
methylthio	CSc1cc(C=O)on1	1.346
ethyl	CCc1cc(C=O)on1	1.346
acetamido	CC(=O)Nc1cc(C=O)on1	1.346
tert-butyl	CC(C)(C)c1cc(C=O)on1	1.346
phenyl	O=Cc1cc(-c2ccccc2)no1	1.346
H	O=Cc1ccno1	1.347
hydroxy	O=Cc1cc(O)no1	1.347
benzyl	O=Cc1cc(Cc2ccccc2)no1	1.347
bromo	O=Cc1cc(Br)no1	1.347
methoxy	COc1cc(C=O)on1	1.348
hydroxymethyl	O=Cc1cc(CO)no1	1.348
chloro	O=Cc1cc(Cl)no1	1.348
ethynyl	C#Cc1cc(C=O)on1	1.348
vinyl	C=Cc1cc(C=O)on1	1.348
trifluoromethyl	O=Cc1cc(C(F)(F)F)no1	1.348
fluoro	O=Cc1cc(F)no1	1.348
aminomethyl	NCc1cc(C=O)on1	1.348
cyano	N#Cc1cc(C=O)on1	1.349
methylsulfonyl	CS(=O)(=O)c1cc(C=O)on1	1.350
methoxycarbonyl	COC(=O)c1cc(C=O)on1	1.352
carboxy	O=Cc1cc(C(=O)O)no1	1.352
nitro	O=Cc1cc([N+](=O)[O-])no1	1.353
carbamoyl	NC(=O)c1cc(C=O)on1	1.353
acetyl	CC(=O)c1cc(C=O)on1	1.353
formyl	O=Cc1cc(C=O)on1	1.353

## Length of the C=O bond

substituent	molecule	length of the C=O bond (Å)
cyano	N#CCC(=O)CBr	1.204
acetoxy	CC(=O)OCC(=O)CBr	1.205
nitro	O=C(CBr)C[N+](=O)[O-]	1.206
trifluoromethyl	O=C(CBr)CC(F)(F)F	1.206
dimethoxyphosphoryloxy	COP(=O)(OC)OCC(=O)CBr	1.206
ethynyl	C#CCC(=O)CBr	1.207
acetamido	CC(=O)NCC(=O)CBr	1.207
nitrosooxy	O=NOCC(=O)CBr	1.207
fluoro	O=C(CF)CBr	1.207
chloro	O=C(CCl)CBr	1.208
bromo	O=C(CBr)CBr	1.208
carboxy	O=C(O)CC(=O)CBr	1.208
methoxycarbonyl	COC(=O)CC(=O)CBr	1.208
methoxy	COCC(=O)CBr	1.208
2-thienyl	O=C(CBr)Cc1cccs1	1.208
acetyl	CC(=O)CC(=O)CBr	1.208
formyl	O=CCC(=O)CBr	1.208
amino	NCC(=O)CBr	1.209
4-cyanophenyl	N#Cc1ccc(CC(=O)CBr)cc1	1.209
vinyl	C=CCC(=O)CBr	1.209
methylsulfonyl	CS(=O)(=O)CC(=O)CBr	1.209
dimethylamino	CN(C)CC(=O)CBr	1.209
ethyl	CCCC(=O)CBr	1.209
mercapto	O=C(CS)CBr	1.209
H	CC(=O)CBr	1.209
methyl	CCC(=O)CBr	1.209
phenyl	O=C(CBr)Cc1ccccc1	1.209
isopropyl	CC(C)CC(=O)CBr	1.210
2-oxopropyl	CC(=O)CCC(=O)CBr	1.210
cyclopropyl	O=C(CBr)CC1CC1	1.210
benzyl	O=C(CBr)CCc1ccccc1	1.211
methylthio	CSCC(=O)CBr	1.211
tert-butyl	CC(C)(C)CC(=O)CBr	1.211
hydroxy	O=C(CO)CBr	1.211
aminomethyl	NCCC(=O)CBr	1.212
carbamoyl	NC(=O)CC(=O)CBr	1.212
hydroxymethyl	O=C(CBr)CCO	1.213

substituent	molecule	length of the C=O bond (Å)
trifluoromethyl	C=CCNC(=O)CC(F)(F)F	1.215
cyano	C=CCNC(=O)CC#N	1.216
nitro	C=CCNC(=O)C[N+](=O)[O-]	1.216
ethynyl	C#CCC(=O)NCC=C	1.218
azidocarbonyl	C=CCNC(=O)CC(=O)N=[N+]=[N-]	1.218
acetyl	C=CCNC(=O)CC(C)=O	1.218
H	C=CCNC(C)=O	1.218
acetoxy	C=CCNC(=O)COC(C)=O	1.218
phenyl	C=CCNC(=O)Cc1ccccc1	1.218
methylsulfonyl	C=CCNC(=O)CS(C)(=O)=O	1.218
fluoro	C=CCNC(=O)CF	1.218
methyl	C=CCNC(=O)CC	1.218
azido	C=CCNC(=O)CN=[N+]=[N-]	1.218
phenoxy	C=CCNC(=O)COc1ccccc1	1.219
vinyl	C=CCNC(=O)CC=C	1.219
bromo	C=CCNC(=O)CBr	1.219
chloro	C=CCNC(=O)CCl	1.219
methoxy	C=CCNC(=O)COC	1.219
methylthio	C=CCNC(=O)CSC	1.219
hydroperoxy	C=CCNC(=O)COO	1.219
mercapto	C=CCNC(=O)CS	1.219
ethyl	C=CCNC(=O)CCC	1.219
methylsulfonyloxy	C=CCNC(=O)COS(C)(=O)=O	1.219
methoxycarbonyl	C=CCNC(=O)CC(=O)OC	1.219
dimethylamino	C=CCNC(=O)CN(C)C	1.219
benzyl	C=CCNC(=O)CCc1ccccc1	1.220
isopropyl	C=CCNC(=O)CC(C)C	1.220
cyclopropyl	C=CCNC(=O)CC1CC1	1.220
amino	C=CCNC(=O)CN	1.220
acetamido	C=CCNC(=O)CNC(C)=O	1.221
formyl	C=CCNC(=O)CC=O	1.221
tert-butyl	C=CCNC(=O)CC(C)(C)C	1.221
dimethylphosphoryl	C=CCNC(=O)CP(C)(C)=O	1.221
hydroxy	C=CCNC(=O)CO	1.221
aminomethyl	C=CCNC(=O)CCN	1.222
carbamoyl	C=CCNC(=O)CC(N)=O	1.224
hydroxymethyl	C=CCNC(=O)CCO	1.225
sulfooxy	C=CCNC(=O)COS(=O)(=O)O	1.228
carboxy	C=CCNC(=O)CC(=O)O	1.230